Computed reaction enthalpies from bond strengths (gas phase, 298.15 K, bond dissociation enthalpies in kJ/mol, ±2 kJ/mol)

CSc1csc(C#N)n1 + F -> CSc1csc(F)n1 + C#N
Broken: C-C in CSc1csc(C#N)n1 534, F-H in F 570
Formed: C-F in CSc1csc(F)n1 512, C-H in C#N 528
ΔH = 1104 - 1040 = 64 kJ/mol

[N-]=[N+]=NCCCl + N -> [N-]=[N+]=NCC(N)Cl + [H][H]
Broken: C-H in [N-]=[N+]=NCCCl 410, N-H in N 449
Formed: C-N in [N-]=[N+]=NCC(N)Cl 377, H-H in [H][H] 435
ΔH = 859 - 812 = 47 kJ/mol